# Computed bonds broken and formed (gas phase, 298.15 K, bond dissociation enthalpies in kJ/mol, from a machine-learned potential, ±2 kJ/mol)

C#Cc1cscc1F + ammonia (N) → aminoacetylene (C#CN) + Fc1ccsc1: ΔH 51.1 kJ/mol
  broken: C-C in C#Cc1cscc1F 598.4, N-H in ammonia (N) 448.6
  formed: C-N in aminoacetylene (C#CN) 505.5, C-H in Fc1ccsc1 490.4

C#Cc1cscc1O + chloromethane (CCl) → methane (C) + C#Cc1csc(Cl)c1O: ΔH 0.0 kJ/mol
  broken: H-C in C#Cc1cscc1O 502.1, C-Cl in chloromethane (CCl) 349.7
  formed: H-C in methane (C) 438.0, C-Cl in C#Cc1csc(Cl)c1O 413.8

C#Cc1cscc1OC + hydrogen fluoride (F) → C#Cc1cscc1F + methanol (CO): ΔH 39.8 kJ/mol
  broken: C-O in C#Cc1cscc1OC 432.8, F-H in hydrogen fluoride (F) 570.3
  formed: C-F in C#Cc1cscc1F 525.2, O-H in methanol (CO) 438.1